# Calculated molecules in contact (isolated molecules, best geometry found, against the relaxed molecules far apart, machine-learned potential, ±0.1 kcal/mol)

pair,energy gained on contact (kcal/mol),closest contact
N=CC1CCC1 with CN(C)C (trimethylamine),4.7,H···N 2.21 Å
CCCS with Cl (hydrogen chloride),5.0,S···H 2.36 Å